Calculated positions (Å), relaxed positions (Å), forces (eV/Å, ±0.009) and work on the way back, half of force times distance (eV), distorted molecules. Atoms in the order of the SMILES, hydrogens last

O=C(/C=C(\O)CCl)Cc1ccc(F)cc1

O1: at (1.831, -2.118, 0.318); relaxed (1.821, -2.145, 0.348); force (0.646, -1.271, -0.247); work (0.010)
C2: at (0.965, -1.319, 0.603); relaxed (0.956, -1.308, 0.625); force (-0.933, 1.795, -0.001); work (0.014)
C3: at (1.291, 0.084, 0.906); relaxed (1.294, 0.068, 0.927); force (-0.215, -0.059, 0.330); work (0.004)
C4: at (2.601, 0.464, 0.944); relaxed (2.592, 0.470, 0.933); force (-0.507, -0.572, -0.764); work (0.005)
O5: at (3.605, -0.368, 0.640); relaxed (3.607, -0.331, 0.653); force (0.453, 1.669, 0.495); work (0.035)
C6: at (2.975, 1.874, 1.223); relaxed (2.995, 1.870, 1.246); force (1.625, -0.378, -0.240); work (0.014)
Cl7: at (3.735, 1.936, 2.847); relaxed (3.773, 1.946, 2.851); force (0.129, 0.112, -0.002); work (0.003)
C8: at (-0.501, -1.696, 0.611); relaxed (-0.504, -1.709, 0.658); force (-0.047, -1.194, 2.036); work (0.056)
C9: at (-1.364, -0.861, -0.246); relaxed (-1.348, -0.846, -0.242); force (0.664, 0.481, -0.134); work (0.009)
C10: at (-1.151, -0.936, -1.598); relaxed (-1.189, -0.921, -1.628); force (-1.887, 1.424, -1.718); work (0.072)
C11: at (-1.941, -0.109, -2.470); relaxed (-1.938, -0.121, -2.480); force (2.104, -1.772, -0.983); work (0.019)
C12: at (-2.841, 0.736, -1.938); relaxed (-2.851, 0.759, -1.925); force (-1.393, 1.424, 0.574); work (0.027)
F13: at (-3.613, 1.516, -2.730); relaxed (-3.583, 1.533, -2.743); force (0.240, -0.241, -0.156); work (0.003)
C14: at (-3.043, 0.877, -0.571); relaxed (-3.038, 0.864, -0.561); force (0.301, -0.274, 0.692); work (0.006)
C15: at (-2.243, 0.092, 0.261); relaxed (-2.277, 0.053, 0.276); force (-1.097, -0.151, 1.047); work (0.029)
H16: at (0.488, 0.806, 1.145); relaxed (0.514, 0.777, 1.153); force (0.666, -0.572, -0.203); work (0.016)
H17: at (3.233, -1.236, 0.445); relaxed (3.210, -1.221, 0.476); force (-0.569, -0.658, -0.085); work (0.000)
H18: at (2.110, 2.489, 1.288); relaxed (2.132, 2.525, 1.268); force (-0.512, 0.469, -0.213); work (0.005)
H19: at (3.736, 2.241, 0.483); relaxed (3.725, 2.221, 0.522); force (-0.857, -0.283, 0.739); work (0.022)
H20: at (-0.572, -2.766, 0.367); relaxed (-0.557, -2.757, 0.371); force (0.064, 0.347, -0.118); work (0.002)
H21: at (-0.835, -1.625, 1.682); relaxed (-0.854, -1.618, 1.688); force (0.246, 0.037, -0.793); work (-0.005)
H22: at (-0.484, -1.629, -2.058); relaxed (-0.471, -1.617, -2.044); force (0.481, -0.358, 0.008); work (0.001)
H23: at (-1.776, -0.168, -3.569); relaxed (-1.828, -0.173, -3.552); force (-0.307, 0.111, 1.023); work (0.016)
H24: at (-3.808, 1.548, -0.160); relaxed (-3.765, 1.559, -0.169); force (0.477, -0.297, -0.371); work (0.010)
H25: at (-2.421, 0.097, 1.360); relaxed (-2.416, 0.120, 1.347); force (0.230, 0.212, -0.915); work (0.009)

Sum of the work: 0.382 eV. Energy above the relaxed shape: 0.382 eV

CC(C)C[C@](N)(C#N)C1CC1

C1: at (2.181, -0.450, -0.486); relaxed (2.178, -0.431, -0.484); force (0.778, -0.902, 0.818); work (-0.009)
C2: at (1.450, 0.423, 0.470); relaxed (1.431, 0.462, 0.501); force (-1.271, 1.681, 0.738); work (0.056)
C3: at (2.352, 0.934, 1.565); relaxed (2.387, 0.936, 1.591); force (1.412, -0.383, 1.140); work (0.039)
C4: at (0.232, -0.208, 1.159); relaxed (0.240, -0.222, 1.171); force (1.687, -1.393, -0.568); work (0.013)
C5: at (-0.935, -0.567, 0.325); relaxed (-0.985, -0.571, 0.310); force (-2.679, -0.340, -1.797); work (0.081)
N6: at (-2.069, -0.962, 1.203); relaxed (-2.054, -0.966, 1.231); force (2.047, -0.488, 1.743); work (0.041)
C7: at (-0.685, -1.717, -0.615); relaxed (-0.683, -1.686, -0.620); force (-0.030, 2.561, 1.795); work (0.035)
N8: at (-0.504, -2.581, -1.333); relaxed (-0.507, -2.585, -1.329); force (0.279, -1.904, -1.505); work (0.000)
C9: at (-1.493, 0.644, -0.491); relaxed (-1.482, 0.628, -0.469); force (0.568, -1.010, 0.595); work (0.018)
C10: at (-2.479, 0.421, -1.617); relaxed (-2.457, 0.455, -1.599); force (1.346, 2.082, 0.936); work (0.059)
C11: at (-1.048, 0.943, -1.870); relaxed (-1.052, 0.916, -1.875); force (-0.468, -0.537, -0.749); work (0.010)
H12: at (3.046, 0.071, -0.846); relaxed (3.066, 0.081, -0.853); force (0.566, 0.175, -0.176); work (0.007)
H13: at (2.516, -1.389, 0.014); relaxed (2.504, -1.351, 0.007); force (-0.159, 0.590, -0.306); work (0.013)
H14: at (1.605, -0.725, -1.325); relaxed (1.574, -0.713, -1.342); force (-0.714, -0.353, -0.932); work (0.017)
H15: at (1.087, 1.345, -0.027); relaxed (1.061, 1.339, -0.035); force (0.093, -0.505, -0.204); work (0.001)
H16: at (1.891, 1.595, 2.312); relaxed (1.891, 1.607, 2.293); force (-0.223, -0.124, -0.441); work (0.003)
H17: at (2.782, 0.097, 2.155); relaxed (2.773, 0.086, 2.155); force (-0.325, 0.199, -0.272); work (0.000)
H18: at (3.240, 1.454, 1.189); relaxed (3.238, 1.464, 1.160); force (-0.274, 0.034, -0.206); work (0.003)
H19: at (0.602, -1.127, 1.643); relaxed (0.582, -1.134, 1.672); force (-0.180, 0.176, 0.141); work (0.003)
H20: at (-0.149, 0.425, 1.902); relaxed (-0.154, 0.435, 1.949); force (-0.379, 1.017, 1.148); work (0.033)
H21: at (-1.775, -1.775, 1.795); relaxed (-1.776, -1.781, 1.766); force (-0.510, 1.001, -0.780); work (0.009)
H22: at (-2.884, -1.213, 0.705); relaxed (-2.882, -1.218, 0.706); force (-0.713, -0.296, -0.776); work (0.000)
H23: at (-1.654, 1.488, 0.165); relaxed (-1.644, 1.479, 0.179); force (-0.153, 0.010, 0.018); work (-0.001)
H24: at (-3.257, 1.147, -1.658); relaxed (-3.261, 1.169, -1.684); force (-0.467, 0.240, -0.146); work (0.005)
H25: at (-2.732, -0.550, -1.888); relaxed (-2.701, -0.555, -1.899); force (-0.166, -1.449, -0.521); work (0.004)
H26: at (-0.432, 0.201, -2.374); relaxed (-0.395, 0.209, -2.360); force (0.084, 0.326, 0.192); work (0.004)
H27: at (-0.894, 1.979, -2.175); relaxed (-0.894, 1.949, -2.146); force (-0.150, -0.406, 0.116); work (0.008)

Sum of the work: 0.454 eV. Energy above the relaxed shape: 0.447 eV

C#CCC/C=C/C1CC1

C1: at (-2.238, 1.563, -2.415); relaxed (-2.282, 1.519, -2.445); force (1.908, -4.826, -0.547); work (0.072)
C2: at (-1.792, 0.368, -2.448); relaxed (-1.887, 0.396, -2.253); force (-3.099, 7.672, 0.717); work (0.325)
C3: at (-1.471, -0.873, -1.963); relaxed (-1.416, -0.962, -1.986); force (1.837, -6.737, -1.507); work (0.368)
C4: at (-1.507, -1.323, -0.450); relaxed (-1.452, -1.314, -0.491); force (-3.139, -0.564, -1.023); work (-0.068)
C5: at (-0.740, -0.509, 0.380); relaxed (-0.579, -0.419, 0.329); force (6.263, 2.783, 3.478); work (0.541)
C6: at (0.491, -0.786, 1.057); relaxed (0.469, -0.843, 1.038); force (-4.118, -5.268, -2.497); work (0.219)
C7: at (1.288, 0.027, 1.887); relaxed (1.375, 0.020, 1.831); force (2.428, 4.342, -5.530); work (0.245)
C8: at (1.459, 1.508, 1.511); relaxed (1.520, 1.482, 1.533); force (3.143, -1.933, 3.048); work (0.155)
C9: at (2.727, 0.613, 1.240); relaxed (2.645, 0.540, 1.204); force (-4.497, -0.830, -3.184); work (0.272)
H10: at (-2.536, 2.537, -2.684); relaxed (-2.629, 2.505, -2.629); force (-0.114, 0.422, -0.063); work (-0.003)
H11: at (-2.069, -1.715, -2.575); relaxed (-2.034, -1.666, -2.544); force (0.802, 1.784, 1.291); work (0.078)
H12: at (-0.419, -1.142, -2.402); relaxed (-0.396, -1.064, -2.356); force (-1.381, 0.487, 1.133); work (0.029)
H13: at (-1.016, -2.267, -0.316); relaxed (-1.137, -2.351, -0.369); force (-0.513, -1.174, -0.643); work (0.097)
H14: at (-2.617, -1.337, -0.033); relaxed (-2.485, -1.241, -0.146); force (2.033, -0.190, -1.123); work (0.189)
H15: at (-0.808, 0.547, 0.323); relaxed (-0.826, 0.637, 0.320); force (-1.002, 1.154, -0.010); work (0.061)
H16: at (0.731, -1.981, 1.099); relaxed (0.698, -1.905, 1.047); force (-0.379, 2.755, -0.067); work (0.113)
H17: at (1.432, -0.279, 2.800); relaxed (1.469, -0.260, 2.872); force (0.547, -1.187, 4.967); work (0.178)
H18: at (0.976, 1.937, 0.699); relaxed (0.957, 1.887, 0.707); force (-0.830, 0.519, -1.171); work (-0.010)
H19: at (1.673, 2.123, 2.387); relaxed (1.651, 2.155, 2.367); force (-0.595, 0.229, -0.426); work (0.014)
H20: at (2.791, 0.343, 0.121); relaxed (2.804, 0.308, 0.161); force (0.001, 0.313, 1.976); work (0.034)
H21: at (3.659, 0.616, 1.718); relaxed (3.537, 0.574, 1.812); force (0.704, 0.249, 1.185); work (0.008)

Sum of the work: 2.916 eV. Energy above the relaxed shape: 3.016 eV